## Conformers (calculated, gas phase, atoms numbered as in the SMILES, hydrogens last, from a machine-learned potential, ±0.004 eV)

### C=C[C@]12N[C@H]3[C@H](CO)[C@H]3[C@H]1[C@@H](CCO)CC[C@H]2C(C)=O

conformer	shape	relative energy (eV)
1	C1-C2-C3-N4 -3°; C5-C6-C7-O8 79°; C6-C7-O8-H29 54°; C10-C11-C12-C13 -58°; C11-C12-C13-O14 -56°; hydrogen bond N4-H···O20 2.16 Å	0.000
2	C1-C2-C3-N4 148°; C5-C6-C7-O8 -148°; C6-C7-O8-H29 54°; C10-C11-C12-C13 -56°; C11-C12-C13-O14 -52°; hydrogen bond N4-H···O20 2.14 Å	0.057
3	C1-C2-C3-N4 -6°; C5-C6-C7-O8 -146°; C6-C7-O8-H29 -176°; C10-C11-C12-C13 -56°; C11-C12-C13-O14 -55°	0.059
4	C1-C2-C3-N4 -1°; C5-C6-C7-O8 88°; C6-C7-O8-H29 -48°; C10-C11-C12-C13 -170°; C11-C12-C13-O14 57°	0.067
5	C1-C2-C3-N4 145°; C5-C6-C7-O8 88°; C6-C7-O8-H29 -49°; C10-C11-C12-C13 -164°; C11-C12-C13-O14 179°	0.155

### C=C[C@]12N[C@H]3[C@@H](CO)[C@H]3[C@H]1[C@H](CCO)CC[C@H]2C(C)=O

conformer	shape	relative energy (eV)
1	C1-C2-C3-N4 -10°; C5-C6-C7-O8 151°; C6-C7-O8-H29 56°; C10-C11-C12-C13 164°; C11-C12-C13-O14 -74°; hydrogen bond N4-H···O20 2.14 Å; hydrogen bond O14-H···O8 1.94 Å	0.000
2	C1-C2-C3-N4 -17°; C5-C6-C7-O8 160°; C6-C7-O8-H29 -88°; C10-C11-C12-C13 173°; C11-C12-C13-O14 -55°; C2 on C3 equatorial; N4 on C3 axial; C9 on C10 equatorial; C12 on C11 equatorial; C18 on C17 equatorial; hydrogen bond N4-H···O20 2.17 Å; hydrogen bond O8-H···O14 1.94 Å	0.005
3	C1-C2-C3-N4 -5°; C5-C6-C7-O8 154°; C6-C7-O8-H29 163°; C10-C11-C12-C13 173°; C11-C12-C13-O14 -52°; hydrogen bond O14-H···O8 1.97 Å	0.071
4	C1-C2-C3-N4 114°; C5-C6-C7-O8 15°; C6-C7-O8-H29 -4°; C10-C11-C12-C13 169°; C11-C12-C13-O14 -62°; C2 on C3 equatorial; N4 on C3 axial; C9 on C10 equatorial; C12 on C11 equatorial; C18 on C17 equatorial; hydrogen bond N4-H···O20 2.18 Å; hydrogen bond O8-H···N4 1.81 Å	0.091
5	C1-C2-C3-N4 -127°; C5-C6-C7-O8 -89°; C6-C7-O8-H29 64°; C10-C11-C12-C13 171°; C11-C12-C13-O14 -57°; hydrogen bond N4-H···O20 2.15 Å	0.160

### COC(=O)OCP(C)C

conformer	shape	relative energy (eV)
1	C1-O2-C3-O4 -1°; O2-C3-O5-C6 177°; C3-O5-C6-P7 -102°; O5-C6-P7-C8 52°	0.000
2	C1-O2-C3-O4 0°; O2-C3-O5-C6 180°; C3-O5-C6-P7 180°; O5-C6-P7-C8 -51°	0.013
3	C1-O2-C3-O4 0°; O2-C3-O5-C6 -179°; C3-O5-C6-P7 -177°; O5-C6-P7-C8 -173°	0.075
4	C1-O2-C3-O4 0°; O2-C3-O5-C6 179°; C3-O5-C6-P7 -104°; O5-C6-P7-C8 77°	0.088
5	C1-O2-C3-O4 0°; O2-C3-O5-C6 0°; C3-O5-C6-P7 -180°; O5-C6-P7-C8 51°	0.136

### COc1cc(C)no1

conformer	shape	relative energy (eV)
1	C1-O2-C3-C4 0°	0.000
2	C1-O2-C3-C4 -178°	0.010

15
COc1cc(C)no1 conformer 1, 0.000 eV
C -0.072 -2.733 -0.550
O -0.680 -2.078 0.559
C -0.489 -0.767 0.575
C 0.170 0.109 -0.231
C -0.057 1.356 0.416
C 0.417 2.707 0.007
N -0.780 1.227 1.498
O -1.063 -0.152 1.604
H 1.007 -2.584 -0.533
H -0.484 -2.355 -1.485
H -0.304 -3.785 -0.440
H 0.721 -0.089 -1.130
H 0.036 2.963 -0.980
H 0.073 3.447 0.723
H 1.505 2.734 -0.034

15
COc1cc(C)no1 conformer 2, 0.010 eV
C 1.427 -1.455 -2.226
O 1.432 -0.209 -1.522
C 0.532 -0.077 -0.558
C 0.270 0.981 0.251
C -0.784 0.500 1.070
C -1.503 1.218 2.159
N -1.124 -0.732 0.778
O -0.267 -1.110 -0.284
H 0.480 -1.597 -2.742
H 2.238 -1.381 -2.941
H 1.598 -2.283 -1.543
H 0.753 1.939 0.258
H -2.238 0.559 2.613
H -2.011 2.096 1.763
H -0.803 1.550 2.923

### C/C(Cc1ccc(C(F)(F)F)cc1)=N\O

conformer	shape	relative energy (eV)
1	C1-C2-C3-C4 -64°; C2-C3-C4-C5 -59°; C6-C7-C8-F9 -162°; C2-N14-O15-H25 -179°	0.000
2	C1-C2-C3-C4 -64°; C2-C3-C4-C5 -63°; C6-C7-C8-F9 60°; C2-N14-O15-H25 -180°	0.000
3	C1-C2-C3-C4 -64°; C2-C3-C4-C5 118°; C6-C7-C8-F9 -30°; C2-N14-O15-H25 -179°	0.000
4	C1-C2-C3-C4 179°; C2-C3-C4-C5 92°; C6-C7-C8-F9 -136°; C2-N14-O15-H25 180°	0.073